Distorted molecules, calculated positions (Å), relaxed positions (Å), forces (kJ/mol/Å, ±0.9) and work on the way back, half of force times distance (kJ/mol). Atoms in the order of the SMILES, hydrogens last

CCC/N=C/CO

18
positions, relaxed positions, forces, work
C 1.576 1.150 -0.952 1.591 1.209 -0.944 17.2 334.2 -69.7 9.7
C 1.544 1.136 0.528 1.532 1.118 0.572 -63.1 66.3 184.8 3.8
C 0.953 -0.156 1.033 0.887 -0.173 1.058 -228.5 87.1 179.9 9.0
N -0.466 -0.272 0.730 -0.512 -0.218 0.672 -5.8 261.7 60.1 5.5
C -0.878 -1.126 -0.050 -0.909 -1.165 -0.065 -179.9 -240.7 -113.9 8.3
C -2.409 -1.201 -0.459 -2.345 -1.220 -0.487 462.3 -18.7 -249.5 18.5
O -3.099 -0.160 -0.001 -3.084 -0.148 0.029 -81.6 260.8 157.4 3.3
H 2.086 2.097 -1.326 2.071 2.132 -1.264 -51.4 -102.6 44.6 0.0
H 0.586 1.201 -1.385 0.592 1.186 -1.376 -20.0 -37.9 -9.4 0.2
H 2.146 0.364 -1.326 2.157 0.375 -1.362 69.2 -151.2 -73.0 0.9
H 0.973 1.994 1.002 0.970 1.960 0.979 38.8 -87.9 -81.3 2.4
H 2.530 1.227 0.973 2.539 1.173 0.989 31.7 -6.5 -18.0 0.2
H 1.388 -1.007 0.646 1.436 -1.039 0.663 163.1 -174.1 -80.0 6.0
H 0.891 -0.221 2.128 0.928 -0.214 2.146 87.6 16.6 -13.2 1.6
H -0.221 -1.932 -0.430 -0.244 -1.960 -0.418 -22.6 21.8 -20.8 -0.2
H -2.250 -1.212 -1.630 -2.387 -1.219 -1.582 -85.4 5.7 170.6 9.9
H -2.755 -2.160 -0.172 -2.772 -2.172 -0.154 -70.9 -88.0 34.8 1.4
H -2.522 0.468 0.539 -2.451 0.373 0.543 -60.6 -146.9 -103.2 4.6

Sum of the work: 85.1 kJ/mol. Energy above the relaxed shape: 85.4 kJ/mol

CC(=O)C/N=C\Cc1ccccc1

26
positions, relaxed positions, forces, work
C -0.003 3.820 -1.773 -0.016 3.822 -1.765 -100.2 1.8 18.9 0.7
C 0.402 2.593 -0.978 0.387 2.612 -0.965 -56.6 136.8 28.1 1.9
O 0.801 1.588 -1.490 0.784 1.595 -1.482 21.4 -64.6 -18.1 -0.5
C 0.229 2.778 0.539 0.239 2.750 0.545 196.2 -154.4 -48.3 3.0
N 1.062 1.805 1.257 1.064 1.826 1.287 17.7 124.6 6.3 1.4
C 0.660 0.628 1.423 0.666 0.628 1.438 -36.0 -87.8 -10.3 -0.2
C -0.618 -0.022 0.954 -0.616 -0.018 0.967 2.0 14.8 -21.7 -0.1
C -0.421 -1.418 0.489 -0.373 -1.435 0.513 104.9 -269.0 -42.8 4.3
C 0.327 -1.717 -0.700 0.320 -1.674 -0.675 -103.2 258.5 111.6 7.3
C 0.554 -2.980 -1.120 0.569 -2.976 -1.092 17.8 -168.0 60.4 0.6
C 0.137 -4.067 -0.320 0.134 -4.053 -0.325 34.4 4.1 -134.9 0.3
C -0.529 -3.844 0.849 -0.548 -3.822 0.862 -31.6 -28.3 48.4 0.3
C -0.799 -2.561 1.251 -0.799 -2.517 1.277 -88.5 287.7 126.1 8.0
H -0.161 3.573 -2.824 -0.136 3.554 -2.810 19.3 6.5 18.0 0.3
H 0.750 4.591 -1.654 0.764 4.579 -1.673 22.8 7.5 -9.9 0.2
H -0.947 4.259 -1.360 -0.937 4.255 -1.374 67.9 -40.6 -25.5 0.6
H -0.792 2.647 0.761 -0.835 2.651 0.754 -142.0 13.0 25.6 3.0
H 0.579 3.753 0.819 0.514 3.767 0.823 -10.8 50.6 5.7 0.7
H 1.304 -0.042 1.978 1.332 -0.031 1.993 25.1 -7.5 10.3 0.4
H -1.306 -0.044 1.781 -1.320 -0.024 1.804 -42.9 11.3 42.5 0.9
H -1.056 0.549 0.148 -1.065 0.557 0.161 -20.0 25.2 -14.1 0.1
H 0.668 -0.841 -1.248 0.662 -0.833 -1.265 9.5 -28.9 -16.2 0.0
H 1.140 -3.168 -1.995 1.104 -3.151 -2.015 5.7 -4.5 -39.6 0.3
H 0.289 -5.074 -0.678 0.328 -5.066 -0.651 15.4 -7.9 6.6 0.4
H -0.866 -4.645 1.482 -0.888 -4.653 1.464 1.7 -31.4 -0.5 0.1
H -1.350 -2.349 2.225 -1.334 -2.340 2.202 70.2 -49.5 -126.4 1.8

Sum of the work: 35.8 kJ/mol. Energy above the relaxed shape: 36.0 kJ/mol

C#CCCC(=O)C(C)(C)C

24
positions, relaxed positions, forces, work
C 3.307 2.863 -1.757 3.290 2.855 -1.752 -281.1 -86.0 203.5 3.2
C 2.321 2.589 -1.047 2.335 2.612 -1.057 338.7 112.4 -255.7 4.9
C 1.161 2.273 -0.265 1.177 2.277 -0.231 26.8 -10.0 187.7 3.4
C 0.893 0.779 -0.294 0.886 0.781 -0.261 -99.0 11.6 195.6 3.6
C -0.359 0.406 0.571 -0.319 0.419 0.584 98.8 227.6 72.0 3.9
O -0.844 1.240 1.347 -0.810 1.233 1.336 62.9 -122.8 -124.0 2.2
C -0.879 -0.966 0.435 -0.907 -0.984 0.433 -206.2 -124.9 53.8 4.0
C 0.198 -2.046 0.330 0.198 -2.036 0.328 -12.8 29.6 64.5 0.1
C -1.816 -1.283 1.651 -1.806 -1.289 1.624 52.3 0.6 -130.9 2.0
C -1.779 -0.980 -0.847 -1.744 -0.988 -0.853 219.4 -50.2 -60.5 4.2
H 4.152 3.067 -2.360 4.130 3.080 -2.360 12.9 5.9 -6.9 -0.1
H 1.350 2.600 0.815 1.348 2.596 0.796 -44.0 -39.1 -138.0 1.4
H 0.303 2.806 -0.630 0.305 2.830 -0.580 -39.8 32.2 -6.0 0.2
H 1.730 0.232 0.137 1.747 0.224 0.115 12.2 -2.7 -3.2 0.1
H 0.748 0.413 -1.271 0.735 0.438 -1.286 -8.3 -35.5 -125.4 0.6
H 0.877 -2.059 1.208 0.839 -2.027 1.210 -50.4 -6.1 -41.7 0.8
H 0.785 -1.878 -0.539 0.822 -1.887 -0.553 64.7 5.4 -73.8 1.7
H -0.289 -3.010 0.203 -0.253 -3.025 0.252 5.0 -7.9 20.6 0.7
H -1.231 -1.269 2.550 -1.240 -1.279 2.555 6.7 2.5 54.6 0.1
H -2.239 -2.272 1.490 -2.250 -2.278 1.503 -1.2 -10.6 12.1 0.1
H -2.619 -0.562 1.694 -2.603 -0.555 1.711 -7.1 15.3 18.9 0.2
H -1.109 -0.771 -1.732 -1.137 -0.777 -1.734 -84.6 -15.7 65.5 1.2
H -2.543 -0.246 -0.796 -2.543 -0.249 -0.797 -65.5 61.4 6.4 -0.1
H -2.210 -1.971 -0.995 -2.197 -1.971 -0.986 -0.8 7.4 10.8 0.0

Sum of the work: 38.4 kJ/mol. Energy above the relaxed shape: 39.0 kJ/mol

C=C/C=C(\CO)C(=O)NC(C)=O

23
positions, relaxed positions, forces, work
C 3.297 1.793 0.601 3.409 1.994 0.618 134.3 1472.0 -156.4 154.1
C 2.159 2.126 0.252 2.101 2.078 0.344 -910.6 262.4 -92.6 15.9
C 1.214 1.039 0.206 1.265 0.898 0.225 368.2 -470.2 173.0 44.2
C -0.045 0.926 0.057 -0.065 0.876 0.007 -717.2 39.9 -233.2 12.0
C -1.091 2.131 -0.136 -0.945 2.097 -0.082 738.4 157.6 736.9 71.1
O -1.952 2.141 -1.032 -1.870 2.021 -1.146 -534.2 -203.9 -466.8 16.9
C -0.918 -0.326 -0.125 -0.827 -0.404 -0.027 713.3 -225.1 30.9 42.7
O -2.023 -0.462 0.153 -2.013 -0.427 0.256 -690.9 150.1 129.6 5.8
N -0.259 -1.512 -0.457 -0.119 -1.525 -0.406 419.7 140.0 -156.6 24.5
C -0.612 -2.873 -0.435 -0.526 -2.866 -0.453 42.9 413.7 110.8 2.3
C -1.807 -3.278 0.094 -1.885 -3.223 0.060 -556.4 -99.2 -21.4 19.3
O 0.151 -3.665 -0.779 0.258 -3.674 -0.898 449.8 -336.1 -230.2 39.3
H 3.985 2.986 0.526 4.025 2.877 0.699 -127.3 -349.3 63.4 22.0
H 3.870 1.149 0.776 3.888 1.035 0.769 720.6 -995.6 233.7 62.4
H 1.494 3.249 0.192 1.651 3.051 0.205 288.0 -301.6 -6.4 52.4
H 1.704 -0.109 0.575 1.789 -0.041 0.367 -84.8 313.9 -130.4 20.6
H -1.458 2.336 0.963 -1.461 2.229 0.873 30.9 -32.7 -160.7 8.9
H -0.418 2.916 -0.390 -0.344 2.983 -0.263 65.5 118.0 44.0 9.2
H -2.377 1.305 -0.827 -2.489 1.322 -0.917 -148.5 -18.2 -92.9 12.3
H 0.771 -1.390 -0.762 0.808 -1.390 -0.778 -231.8 -42.1 55.4 -4.7
H -2.140 -2.822 0.982 -2.027 -2.846 1.070 16.6 63.9 136.0 6.2
H -2.605 -2.711 -0.613 -2.651 -2.756 -0.555 106.7 -217.3 108.5 5.6
H -1.725 -4.408 0.244 -1.973 -4.303 0.031 -93.3 159.7 -74.6 27.9

Sum of the work: 671.0 kJ/mol. Energy above the relaxed shape: 708.4 kJ/mol

N/N=C/c1ccc(C(F)(F)F)cc1

20
positions, relaxed positions, forces, work
N -1.504 -2.791 3.009 -1.504 -2.791 3.009 45.0 130.5 -54.5 0.0
N -0.920 -2.135 1.892 -0.909 -2.237 1.904 50.7 -944.0 160.9 49.4
C -1.037 -0.974 1.749 -1.037 -0.974 1.749 -105.2 738.2 -42.4 0.0
C -0.377 -0.274 0.647 -0.377 -0.274 0.647 16.5 41.8 -33.9 0.0
C 0.438 -0.949 -0.268 0.438 -0.949 -0.268 -8.4 3.3 11.0 0.0
C 1.055 -0.257 -1.295 1.055 -0.257 -1.295 3.5 0.8 -5.6 0.0
C 0.869 1.118 -1.419 0.869 1.118 -1.419 -1.3 -2.3 3.5 0.0
C 1.501 1.860 -2.557 1.501 1.860 -2.557 2.3 2.4 -4.0 0.0
F 1.803 3.121 -2.227 1.803 3.121 -2.227 -0.4 -1.6 0.1 0.0
F 2.629 1.275 -2.974 2.629 1.275 -2.974 -1.1 0.6 1.2 0.0
F 0.683 1.925 -3.620 0.683 1.925 -3.620 0.1 -0.6 1.0 0.0
C 0.062 1.800 -0.519 0.062 1.800 -0.519 -1.6 4.6 -0.7 0.0
C -0.558 1.102 0.510 -0.558 1.102 0.510 2.4 -3.4 -0.4 0.0
H -2.325 -2.292 3.335 -2.325 -2.292 3.335 -4.6 -10.3 2.7 0.0
H -1.704 -3.763 2.837 -1.704 -3.763 2.837 10.5 12.2 -41.8 0.0
H -1.636 -0.374 2.440 -1.636 -0.374 2.440 -8.0 32.3 1.7 0.0
H 0.580 -2.013 -0.155 0.580 -2.013 -0.155 0.2 -2.2 0.6 0.0
H 1.690 -0.779 -1.997 1.690 -0.779 -1.997 -1.1 1.0 1.1 0.0
H -0.075 2.868 -0.615 -0.075 2.868 -0.615 0.4 -2.4 0.0 0.0
H -1.182 1.633 1.217 -1.182 1.633 1.217 0.3 -1.0 -0.2 0.0

Sum of the work: 49.4 kJ/mol. Energy above the relaxed shape: 44.8 kJ/mol